Computed conformers (gas phase, atoms numbered as in the SMILES, hydrogens last, from a machine-learned potential, ±0.1 kcal/mol)

**CC(C)[C@]1(N(C)C)Sc2nsnc2[C@H]1NN**

conformer	shape	energy above the lowest (kcal/mol)
1	C1-C2-C4-N5 -55°; C2-C4-N5-C6 -178°; C13-C14-N15-N16 -81°; C14-N15-N16-H32 -37°	0.00
2	C1-C2-C4-N5 -57°; C2-C4-N5-C6 -177°; C13-C14-N15-N16 -86°; C14-N15-N16-H32 177°	1.94
3	C1-C2-C4-N5 78°; C2-C4-N5-C6 -178°; C13-C14-N15-N16 -54°; C14-N15-N16-H32 36°; hydrogen bond N16-H···N12 2.23 Å	3.09
4	C1-C2-C4-N5 -54°; C2-C4-N5-C6 -47°; C13-C14-N15-N16 -164°; C14-N15-N16-H32 168°	3.85
5	C1-C2-C4-N5 74°; C2-C4-N5-C6 -178°; C13-C14-N15-N16 -86°; C14-N15-N16-H32 177°	4.59

**CC(C)[C@]1(N(C)C)Sc2nsnc2[C@@H]1NN**

conformer	shape	energy above the lowest (kcal/mol)
1	C1-C2-C4-N5 -173°; C2-C4-N5-C6 176°; C13-C14-N15-N16 70°; C14-N15-N16-H32 36°	0.00
2	C1-C2-C4-N5 -48°; C2-C4-N5-C6 -56°; C13-C14-N15-N16 149°; C14-N15-N16-H32 -99°	0.87
3	C1-C2-C4-N5 -174°; C2-C4-N5-C6 172°; C13-C14-N15-N16 64°; C14-N15-N16-H32 -37°	1.64
4	C1-C2-C4-N5 169°; C2-C4-N5-C6 55°; C13-C14-N15-N16 -39°; C14-N15-N16-H32 81°	2.14
5	C1-C2-C4-N5 -173°; C2-C4-N5-C6 -55°; C13-C14-N15-N16 76°; C14-N15-N16-H32 -137°	3.09

**CC(C)[C@]1(N(C)S(=O)(=O)C2CCC2)CN[C@H]2CCN(C)C[C@H]2C1**

conformer	shape	energy above the lowest (kcal/mol)
1	C1-C2-C4-N5 -168°; C2-C4-N5-C6 87°; C4-N5-S7-O8 19°; N5-S7-C10-C11 -63°; C2 on C4 equatorial; N5 on C4 axial; C17 on C16 equatorial; C21 on C22 axial; N15 on C16 axial; C20 on N19 axial; C23 on C22 equatorial	0.00
2	C1-C2-C4-N5 -44°; C2-C4-N5-C6 99°; C4-N5-S7-O8 152°; N5-S7-C10-C11 -168°	1.69
3	C1-C2-C4-N5 -170°; C2-C4-N5-C6 53°; C4-N5-S7-O8 39°; N5-S7-C10-C11 -67°; hydrogen bond N15-H···O8 2.24 Å	3.88
4	C1-C2-C4-N5 -173°; C2-C4-N5-C6 -162°; C4-N5-S7-O8 -47°; N5-S7-C10-C11 67°	4.50

**CC(C)[C@]1(N(C)S(=O)(=O)C2CCC2)CN[C@H]2CCN(C)C[C@@H]2C1**

conformer	shape	energy above the lowest (kcal/mol)
1	C1-C2-C4-N5 179°; C2-C4-N5-C6 57°; C4-N5-S7-O8 131°; N5-S7-C10-C11 -178°; C2 on C4 equatorial; N5 on C4 axial; C17 on C16 equatorial; C21 on C22 equatorial; N15 on C16 equatorial; C20 on N19 equatorial; C23 on C22 equatorial	0.00
2	C1-C2-C4-N5 -42°; C2-C4-N5-C6 88°; C4-N5-S7-O8 -47°; N5-S7-C10-C11 74°; C2 on C4 equatorial; N5 on C4 axial; C17 on C16 equatorial; C21 on C22 equatorial; N15 on C16 equatorial; C20 on N19 equatorial; C23 on C22 equatorial; hydrogen bond N15-H···O8 2.10 Å	1.74
3	C1-C2-C4-N5 -45°; C2-C4-N5-C6 -59°; C4-N5-S7-O8 177°; N5-S7-C10-C11 -161°; C2 on C4 equatorial; N5 on C4 axial; C17 on C16 equatorial; C21 on C22 equatorial; N15 on C16 equatorial; C20 on N19 equatorial; C23 on C22 equatorial; hydrogen bond N15-H···O9 2.17 Å	5.13
4	C1-C2-C4-N5 -68°; C2-C4-N5-C6 113°; C4-N5-S7-O8 26°; N5-S7-C10-C11 -35°; C2 on C4 equatorial; N5 on C4 axial; C17 on C16 equatorial; C21 on C22 equatorial; N15 on C16 equatorial; C20 on N19 equatorial; C23 on C22 equatorial	6.59
5	C1-C2-C4-N5 168°; C2-C4-N5-C6 -98°; C4-N5-S7-O8 -147°; N5-S7-C10-C11 166°	7.20

**CC(C)[C@]1(N(C)S(=O)(=O)C2CCC2)CN[C@@H]2CCN(C)C[C@@H]2C1**

conformer	shape	energy above the lowest (kcal/mol)
1	C1-C2-C4-N5 168°; C2-C4-N5-C6 -95°; C4-N5-S7-O8 -152°; N5-S7-C10-C11 62°	0.00
2	C1-C2-C4-N5 49°; C2-C4-N5-C6 61°; C4-N5-S7-O8 21°; N5-S7-C10-C11 -169°	1.24
3	C1-C2-C4-N5 52°; C2-C4-N5-C6 90°; C4-N5-S7-O8 52°; N5-S7-C10-C11 -163°; C2 on C4 axial; N5 on C4 equatorial; C17 on C16 equatorial; C21 on C22 axial; N15 on C16 axial; C20 on N19 axial; C23 on C22 equatorial	1.94
4	C1-C2-C4-N5 45°; C2-C4-N5-C6 -85°; C4-N5-S7-O8 51°; N5-S7-C10-C11 -71°	3.31
5	C1-C2-C4-N5 176°; C2-C4-N5-C6 53°; C4-N5-S7-O8 156°; N5-S7-C10-C11 -66°	3.86

**CC(C)[C@]1(N(CNC(=O)c2cnno2)C2CCCC2)CCCO1**

conformer	shape	energy above the lowest (kcal/mol)
1	C1-C2-C4-N5 61°; C2-C4-N5-C6 -88°; C4-N5-C6-N7 -108°; N5-C6-N7-C8 -179°; C6-N7-C8-O9 -1°	0.00
2	C1-C2-C4-N5 179°; C2-C4-N5-C6 138°; C4-N5-C6-N7 -81°; N5-C6-N7-C8 -90°; C6-N7-C8-O9 -12°; hydrogen bond N7-H···O23 2.18 Å	1.27
3	C1-C2-C4-N5 -71°; C2-C4-N5-C6 60°; C4-N5-C6-N7 -112°; N5-C6-N7-C8 177°; C6-N7-C8-O9 -2°	2.69
4	C1-C2-C4-N5 -172°; C2-C4-N5-C6 136°; C4-N5-C6-N7 -120°; N5-C6-N7-C8 -129°; C6-N7-C8-O9 -5°	3.88
5	C1-C2-C4-N5 52°; C2-C4-N5-C6 42°; C4-N5-C6-N7 -137°; N5-C6-N7-C8 -143°; C6-N7-C8-O9 -5°	6.14